## Tautomeric equilibria, calculated (gas phase, 298.15 K, machine-learned potential, ±0.014 eV)

tautomer A	tautomer B	ΔH (A to B) (eV)	ΔG (A to B) (eV)	B at equilibrium (%)
COC(=O)C=CN=C(C)O	COC(=O)C=CNC(C)=O	-0.855	-0.846	>99
C=C(O)N=CCC(=O)OC	COC(=O)C=CNC(C)=O	-1.330	-1.333	>99
C=C(O)N=CC=C(O)OC	COC(=O)C=CNC(C)=O	-1.666	-1.712	>99
COC(=O)CC=S	COC(=O)C=CS	-0.268	-0.227	>99
COC(O)=CC=S	COC(=O)C=CS	-0.370	-0.403	>99
COC=CC(=N)O	COC=CC(N)=O	-0.481	-0.515	>99
COC=CC=C(O)O	COC=CCC(=O)O	-0.814	-0.818	>99
COCC=N	COC=CN	-0.007	-0.024	72
COCC=S	COC=CS	-0.249	-0.232	>99